# Calculated bonds broken and formed (isolated molecules, 298.15 K, bond dissociation enthalpies in kJ/mol, machine-learned potential, ±1.9 kJ/mol)

COC[SiH2]OC + OO (hydrogen peroxide) -> COCO + CO[SiH2]O; broken C-Si in COC[SiH2]OC 343.3, O-O in OO (hydrogen peroxide) 209.5; formed C-O in COCO 408.7, Si-O in CO[SiH2]O 555.0; ΔH 552.8 - 963.7 = -410.9 kJ/mol

COC[SiH2]OCCC(C)=O + OO (hydrogen peroxide) -> COC[SiH2]O + CC(=O)CCOO; broken Si-O in COC[SiH2]OCCC(C)=O 493.9, O-O in OO (hydrogen peroxide) 209.5; formed Si-O in COC[SiH2]O 536.2, O-O in CC(=O)CCOO 190.2; ΔH 703.4 - 726.4 = -23.0 kJ/mol

CO[SiH2]C(C)=O + O (water) -> CO (methanol) + CO[SiH2]C=O; broken C-C in CO[SiH2]C(C)=O 313.2, O-H in O (water) 496.4; formed C-O in CO (methanol) 384.1, C-H in CO[SiH2]C=O 328.3; ΔH 809.6 - 712.4 = 97.2 kJ/mol